**Bonds broken and formed, computed (isolated molecules, 298.15 K, bond dissociation enthalpies in kJ/mol, ±2 kJ/mol)**

COCC(O)C(O)C=O + chloromethane, CCl -> COCC(O)C(O)C(C)=O + hydrogen chloride, Cl; broken C-H in COCC(O)C(O)C=O 387.1, C-Cl in chloromethane, CCl 349.7; formed C-C in COCC(O)C(O)C(C)=O 371.0, H-Cl in hydrogen chloride, Cl 431.1; ΔH 736.8 - 802.1 = -65.3 kJ/mol

Nc1ccc(C2CSCS2)cc1 + methane, C -> CC1CSCS1 + aniline, Nc1ccccc1; broken C-C in Nc1ccc(C2CSCS2)cc1 398.7, C-H in methane, C 438.0; formed C-C in CC1CSCS1 341.7, C-H in aniline, Nc1ccccc1 475.5; ΔH 836.7 - 817.2 = 19.5 kJ/mol